Computed geometry (isolated molecules, Å, at the energy minimum)

48
C15H27NO3SSi
H 2.2426 1.9094 3.0259
C 2.3061 -2.1749 -5.0309
H 1.2795 -0.8619 -2.5203
C 1.0977 -0.5672 -0.3706
C -2.5361 0.2811 -1.9051
H -0.9980 0.2550 -3.3569
Si 0.8814 1.9434 0.9794
H 3.0195 2.2276 -0.2594
H -2.8607 -2.2271 3.2414
S 1.1981 -3.0128 -1.5428
H -2.5095 -1.1718 1.8646
H 0.0367 1.3544 3.9213
C 0.6451 0.5607 3.4693
H -0.9469 3.5866 0.6480
C -0.2322 1.1841 -1.5445
H -0.1142 3.8822 2.1727
C 1.6567 -2.8060 -4.2353
H 1.1337 0.0155 4.2858
O -0.1925 -0.3203 2.7447
H 2.8831 -1.6344 -5.7393
C 0.1652 0.6409 -0.1713
H -0.7515 -1.4805 4.3530
H 2.6715 3.6413 0.7307
H 2.3606 0.3727 2.1934
H -1.2708 2.5540 2.0365
O -3.1303 1.3079 -2.1788
H -2.5475 -1.5970 -1.1121
H 0.9998 -1.2411 0.4819
H -0.7410 0.2794 0.3230
C -0.4868 3.1000 1.5092
H -4.0700 -0.7346 -1.0481
C 0.8606 -3.5268 -3.2530
H 2.1474 -0.2664 -0.4355
O -0.6564 -1.2055 -1.9306
C 0.7384 -1.2884 -1.6707
N -3.0899 -0.7655 -1.2579
H -1.4619 -2.5532 2.2080
C 1.6554 1.1488 2.5029
C -1.0652 0.1214 -2.2728
H 0.6593 1.4239 -2.1279
C -2.0629 -1.7662 2.6607
H 1.0839 -4.5919 -3.2863
H -0.2009 -3.3920 -3.4512
H -0.8341 2.0913 -1.4873
C -1.2049 -0.8941 3.5452
H 1.8240 3.4072 -0.7962
C 2.2212 2.8909 0.0790
H -1.8033 -0.1001 4.0080

Structure: C#CCS[C@@H]1C[C@@H]([Si](C)(C)CCOCC)C[C@H](C(N)=O)O1